Bonds broken and formed, computed (isolated molecules, 298.15 K, bond dissociation enthalpies in kJ/mol, ±2 kJ/mol)

OCc1ncc(O)cn1 + [H][H] -> OCc1ncccn1 + O
Broken: C-O in OCc1ncc(O)cn1 466.2, H-H in [H][H] 435.4
Formed: C-H in OCc1ncccn1 481.6, O-H in O 496.4
ΔH = 901.6 - 978.0 = -76.4 kJ/mol